# Tautomers, computed (isolated molecules, 298.15 K, ±0.4 kcal/mol)

tautomer A	tautomer B	ΔH (A to B) (kcal/mol)	ΔG (A to B) (kcal/mol)
Nc1ccc(C(=O)O)o1	N=C1CC=C(C(=O)O)O1	7.9	7.9
Nc1ccc(C(=O)O)o1	N=C1C=CC(C(=O)O)O1	7.4	7.7
Nc1ccc(C(=O)O)o1	N=C1C=CC(=C(O)O)O1	24.0	23.7